Geometry, calculated (isolated molecules, Å, at the energy minimum)

51
C17H31N3
H 0.150 1.465 -0.572
H 0.083 2.509 -3.056
C 1.181 4.348 -2.710
H 1.937 1.004 -2.143
C 0.846 -1.839 2.057
C -0.388 -2.383 -0.642
H 2.688 -0.141 1.845
C 0.420 -3.172 1.497
H -0.980 4.707 -0.009
C -0.921 -4.612 0.894
H -0.376 -5.190 0.144
H -2.768 -3.665 2.677
C 1.967 1.299 0.550
H 1.613 4.025 0.129
H 0.069 -1.367 2.664
H 0.626 -0.533 -1.072
H 2.804 2.442 -1.667
H 1.632 2.596 -3.861
H 2.141 4.581 -2.241
C 1.797 2.037 -1.814
H 0.358 5.914 -1.504
C -0.836 -3.079 0.632
C -2.334 -2.661 2.590
H 1.761 -1.903 2.648
N 1.150 -1.054 0.849
H 1.189 4.860 -3.674
C -3.134 -2.396 0.388
H -3.490 -3.428 0.250
H -3.932 -1.831 0.865
H 0.563 -5.090 2.336
H -2.960 -1.960 -0.592
H -1.906 -5.047 1.056
H 0.405 3.251 1.129
H -1.491 -2.611 3.268
C 1.937 0.067 1.090
C -0.402 4.075 -0.685
N -0.133 -4.379 2.152
H 2.794 1.907 0.907
H 0.408 -2.965 -1.108
H -3.085 -1.937 2.905
N -1.945 -2.320 1.225
C 0.045 4.933 -1.869
C 0.722 3.389 0.094
C 0.143 -1.002 -0.216
H -1.094 3.303 -1.032
H -1.168 -2.240 -1.387
H 1.235 -3.467 0.825
H -0.712 -0.387 0.079
H -0.822 5.111 -2.509
C 1.091 2.001 -0.453
C 1.120 2.835 -2.927
SMILES: CN(C)[C@@]12CCN(/C=C\C3CCCCCC3)C[C@H]1NC2